# Conformers of CC(=O)c1cnc(C(C)C)cc1C(F)F (calculated, isolated molecules, atoms numbered as in the SMILES, hydrogens last, ±0.4 kJ/mol)

conformer  shape                                                     ΔE (kJ/mol)
1          C1-C2-C4-C5 17°; N6-C7-C8-C9 -61°; C11-C12-C13-F14 5°     0.0
2          C1-C2-C4-C5 -14°; N6-C7-C8-C9 -56°; C11-C12-C13-F14 110°  0.1
3          C1-C2-C4-C5 14°; N6-C7-C8-C9 165°; C11-C12-C13-F14 8°     2.4
4          C1-C2-C4-C5 145°; N6-C7-C8-C9 61°; C11-C12-C13-F14 3°     13.1